Calculated bond strengths (isolated molecules, 298.15 K, ±2 kJ/mol)

**CN(C)C1CN(N(C)C)CCO1**

bond  radicals formed                                bond dissociation enthalpy (kJ/mol)
C-N   methyl radical, [CH3] + C[N]C1CN(N(C)C)CCO1    332.5
C-N   C[N]C + CN(C)N1C[CH]OCC1                       342.9
N-N   CN(C)C1C[N]CCO1 + C[N]C                        239.6
C-N   C[N]N1CCOC(N(C)C)C1 + methyl radical, [CH3]    268.2
C-H   [CH2]N(C)C1CN(N(C)C)CCO1 + hydrogen atom, [H]  392.6
C-H   CN(C)[C]1CN(N(C)C)CCO1 + hydrogen atom, [H]    398.9
C-H   CN(C)C1[CH]N(N(C)C)CCO1 + hydrogen atom, [H]   383.9
C-H   [CH2]N(C)N1CCOC(N(C)C)C1 + hydrogen atom, [H]  388.4
C-H   CN(C)C1CN(N(C)C)[CH]CO1 + hydrogen atom, [H]   390.3
C-H   CN(C)C1CN(N(C)C)C[CH]O1 + hydrogen atom, [H]   405.6

**CN(C)C1CN(N)CCO1**

bond  radicals formed                            bond dissociation enthalpy (kJ/mol)
C-N   methyl radical, [CH3] + C[N]C1CN(N)CCO1    332.3
C-N   C[N]C + NN1C[CH]OCC1                       340.2
N-N   CN(C)C1C[N]CCO1 + amino radical, [NH2]     266.3
C-H   [CH2]N(C)C1CN(N)CCO1 + hydrogen atom, [H]  392.8
C-H   CN(C)[C]1CN(N)CCO1 + hydrogen atom, [H]    394.3
C-H   CN(C)C1[CH]N(N)CCO1 + hydrogen atom, [H]   387.6
N-H   CN(C)C1CN([NH])CCO1 + hydrogen atom, [H]   342.6
C-H   CN(C)C1CN(N)[CH]CO1 + hydrogen atom, [H]   393.5
C-H   CN(C)C1CN(N)C[CH]O1 + hydrogen atom, [H]   405.5